## Heats of reaction, computed (isolated molecules, 298.15 K, ±0.4 to 1.2 kcal/mol)

reaction: type, reaction enthalpy (kcal/mol), ΔG (kcal/mol)
- COC(=O)C1CCSCC1 + O -> CO + O=C(O)C1CCSCC1: hydrolysis of the C(=O)-O bond, 5.0, 3.8
- COC(=O)C1CCSCC1 + ClCl -> O=C(OCCl)C1CCSCC1 + Cl: chlorination of a saturated carbon, -27.7, -26.9
- COC(=O)C1CCSCC1 + OO -> COC(=O)C1CCS(=O)CC1 + O: oxidation of the sulfur atom with hydrogen peroxide, -52.4, -50.9
- COC(=O)C1CCSCC1 + ClCl -> COC(=O)C1CCSC(Cl)C1 + Cl: chlorination of a saturated carbon, -30.0, -29.3
- COC(=O)C1CCSCC1 + C -> CC1CCSCC1 + COC=O: exchange of groups with methane, 8.2, 6.3
- COC(=O)C1C=CC(Cl)C=C1 + Cl -> COC(=O)C1C=CC(Cl)C(Cl)C1: addition of hydrogen chloride to the C=C bond, -14.7, -3.4
- COC(=O)C1C=CC(Cl)C=C1 + O -> COC(=O)C1C=CC(O)C=C1 + Cl: exchange of chlorine for hydroxyl, 5.0, 5.6
- COC(=O)C1C=CC(Cl)C=C1 + ClCl -> O=C(OCCl)C1C=CC(Cl)C=C1 + Cl: chlorination of a saturated carbon, -26.5, -25.9
- COC(=O)C1C=CC(Cl)C=C1 + O -> COC(=O)C1C=CC(Cl)C(O)C1: addition of water to the C=C bond, -12.2, 0.0
- COC(=O)C1C=CC(Cl)C=C1 + Br -> COC(=O)C1C=CC(Cl)C(Br)C1: addition of hydrogen bromide to the C=C bond, -17.0, -5.7
- COC(=O)C1C=CC(Cl)C=C1 + Cl -> COC(=O)C1C=CC(Cl)CC1Cl: addition of hydrogen chloride to the C=C bond, -14.7, -3.5
- COC(=O)C1C=CC(Cl)C=C1 + BrBr -> COC(=O)C1C=CC(Cl)C(Br)C1Br: addition of bromine to the C=C bond, -25.9, -13.9
- COC(=O)C1C=CC(Cl)C=C1 + C -> CC1C=CC(Cl)C=C1 + COC=O: exchange of groups with methane, 7.1, 5.0
- C#CCOc1cccc(C=O)c1 + [H][H] -> C=CCOc1cccc(C=O)c1: hydrogenation of the C#C bond to C=C, -43.0, -34.2
- C#CCOc1cccc(C=O)c1 + O[N+](=O)[O-] -> C#CCOc1ccc([N+](=O)[O-])c(C=O)c1 + O: nitration of the aromatic ring with nitric acid, -25.2, -23.7
- C#CCOc1cccc(C=O)c1 + CN -> C#CCOc1cccc(C=NC)c1 + O: imine formation with methylamine, -5.1, -3.8
- C#CCOc1cccc(C=O)c1 + C -> C#CC + COc1cccc(C=O)c1: exchange of groups with methane, 0.4, -1.0
- C#CCOc1cccc(C=O)c1 + CO -> C#CCOc1cccc(C(O)OC)c1: addition of methanol to the carbonyl group, -7.7, 5.1
- C#CCOc1cccc(C=O)c1 + O -> C#CCOc1cccc(C(O)O)c1: hydration of the carbonyl group, -2.9, 8.4
- C#CCOc1cccc(C=O)c1 + ClCl -> C#CCOc1ccc(Cl)c(C=O)c1 + Cl: chlorination of the aromatic ring, -26.9, -26.4
- C#CCOc1cccc(C=O)c1 + [H][H] -> C#CCOc1cccc(CO)c1: hydrogenation of the C=O bond, -13.5, -5.2
- C#Cc1ccc(OC(C)=O)o1 + ClCl -> C#Cc1oc(OC(C)=O)cc1Cl + Cl: chlorination of the aromatic ring, -26.1, -25.6
- C#Cc1ccc(OC(C)=O)o1 + C -> C#C + CC(=O)Oc1ccc(C)o1: exchange of groups with methane, 5.4, 5.0
- C#Cc1ccc(OC(C)=O)o1 + ClCl -> C#Cc1cc(Cl)c(OC(C)=O)o1 + Cl: chlorination of the aromatic ring, -24.7, -24.4
- C#Cc1ccc(OC(C)=O)o1 + [H][H] -> C=Cc1ccc(OC(C)=O)o1: hydrogenation of the C#C bond to C=C, -44.4, -35.4
- C#Cc1ccc(OC(C)=O)o1 + O -> C#Cc1ccc(O)o1 + CC(=O)O: hydrolysis of the C(=O)-O bond, -3.1, -4.6
- C#Cc1ccc(OC(C)=O)o1 + O[N+](=O)[O-] -> C#Cc1oc(OC(C)=O)cc1[N+](=O)[O-] + O: nitration of the aromatic ring with nitric acid, -24.7, -23.4
- C#Cc1ccc(OC(C)=O)o1 + C -> C#Cc1ccc(OC=O)o1 + CC: exchange of groups with methane, 10.6, 10.4
- C#Cc1ccc(OC(C)=O)o1 + O[N+](=O)[O-] -> C#Cc1cc([N+](=O)[O-])c(OC(C)=O)o1 + O: nitration of the aromatic ring with nitric acid, -26.0, -24.4
- NC(=O)C1CCC(CO)C(C2CC2)C1 + [H][H] -> CC(C)C1CC(C(N)=O)CCC1CO: opening of the three-membered ring with hydrogen, -34.0, -26.0
- NC(=O)C1CCC(CO)C(C2CC2)C1 + [H][H] -> CCCC1CC(C(N)=O)CCC1CO: opening of the three-membered ring with hydrogen, -34.0, -26.6
- NC(=O)C1CCC(CO)C(C2CC2)C1 + O -> N + O=C(O)C1CCC(CO)C(C2CC2)C1: hydrolysis of the C(=O)-N bond, 1.2, 2.3
- NC(=O)C1CCC(CO)C(C2CC2)C1 -> NC(=O)C1CCC(C=O)C(C2CC2)C1 + [H][H]: loss of hydrogen from the alcohol, 17.3, 8.4
- NC(=O)C1CCC(CO)C(C2CC2)C1 + C -> CC1CCC(CO)C(C2CC2)C1 + NC=O: exchange of groups with methane, 8.1, 6.5
- NC(=O)C1CCC(CO)C(C2CC2)C1 + C -> CC1CCC(C(N)=O)CC1C1CC1 + CO: exchange of groups with methane, 6.6, 5.3
- NC(=O)C1CCC(CO)C(C2CC2)C1 -> C=C1CCC(C(N)=O)CC1C1CC1 + O: loss of water, 9.4, -1.6
- NC(=O)C1CCC(CO)C(C2CC2)C1 + ClCl -> NC(=O)C1CC(Cl)C(CO)C(C2CC2)C1 + Cl: chlorination of a saturated carbon, -30.5, -29.1
- CC(NC(=O)Nc1conn1)C(c1ccn[nH]1)c1ncc[nH]1 + ClCl -> CC(NC(=O)Nc1conn1)C(c1ncc[nH]1)c1[nH]ncc1Cl + Cl: chlorination of the aromatic ring, -24.5, -24.0
- CC(NC(=O)Nc1conn1)C(c1ccn[nH]1)c1ncc[nH]1 + ClCl -> O=C(Nc1conn1)NC(CCl)C(c1ccn[nH]1)c1ncc[nH]1 + Cl: chlorination of a saturated carbon, -26.0, -26.2
- CC(NC(=O)Nc1conn1)C(c1ccn[nH]1)c1ncc[nH]1 + ClCl -> CC(NC(=O)Nc1conn1)C(c1ccn[nH]1)c1nc(Cl)c[nH]1 + Cl: chlorination of the aromatic ring, -26.7, -26.5
- CC(NC(=O)Nc1conn1)C(c1ccn[nH]1)c1ncc[nH]1 + C -> CC(Cc1ccn[nH]1)NC(=O)Nc1conn1 + Cc1ncc[nH]1: exchange of groups with methane, 8.7, 4.4
- CC(NC(=O)Nc1conn1)C(c1ccn[nH]1)c1ncc[nH]1 + ClCl -> CC(Cl)(NC(=O)Nc1conn1)C(c1ccn[nH]1)c1ncc[nH]1 + Cl: chlorination of a saturated carbon, -29.3, -29.0
- CC(NC(=O)Nc1conn1)C(c1ccn[nH]1)c1ncc[nH]1 + O -> CC(NC(=O)O)C(c1ccn[nH]1)c1ncc[nH]1 + Nc1conn1: hydrolysis of the C(=O)-N bond, 3.1, 0.1
- CC(NC(=O)Nc1conn1)C(c1ccn[nH]1)c1ncc[nH]1 + O -> CC(N)C(c1ccn[nH]1)c1ncc[nH]1 + O=C(O)Nc1conn1: hydrolysis of the C(=O)-N bond, 6.3, 3.6
- CC(NC(=O)Nc1conn1)C(c1ccn[nH]1)c1ncc[nH]1 + O[N+](=O)[O-] -> CC(NC(=O)Nc1nnoc1[N+](=O)[O-])C(c1ccn[nH]1)c1ncc[nH]1 + O: nitration of the aromatic ring with nitric acid, -16.3, -14.3
- CC(C)c1nc2ccc(C(F)(F)F)cc2[nH]1 + C -> CC + CCc1nc2ccc(C(F)(F)F)cc2[nH]1: exchange of groups with methane, 4.1, 2.9
- CC(C)c1nc2ccc(C(F)(F)F)cc2[nH]1 + ClCl -> CC(C)(Cl)c1nc2ccc(C(F)(F)F)cc2[nH]1 + Cl: chlorination of a saturated carbon, -32.0, -30.8
- CC(C)c1nc2ccc(C(F)(F)F)cc2[nH]1 + ClCl -> CC(C)c1nc2ccc(C(F)(F)F)c(Cl)c2[nH]1 + Cl: chlorination of the aromatic ring, -26.7, -26.0
- CC(C)c1nc2ccc(C(F)(F)F)cc2[nH]1 + O[N+](=O)[O-] -> CC(C)c1nc2cc([N+](=O)[O-])c(C(F)(F)F)cc2[nH]1 + O: nitration of the aromatic ring with nitric acid, -22.5, -20.7
- CC(C)c1nc2ccc(C(F)(F)F)cc2[nH]1 + ClCl -> CC(CCl)c1nc2ccc(C(F)(F)F)cc2[nH]1 + Cl: chlorination of a saturated carbon, -29.0, -28.0
- CC(C)c1nc2ccc(C(F)(F)F)cc2[nH]1 + ClCl -> CC(C)c1nc2cc(Cl)c(C(F)(F)F)cc2[nH]1 + Cl: chlorination of the aromatic ring, -25.5, -24.6
- CC(C)c1nc2ccc(C(F)(F)F)cc2[nH]1 + O[N+](=O)[O-] -> CC(C)c1nc2ccc(C(F)(F)F)c([N+](=O)[O-])c2[nH]1 + O: nitration of the aromatic ring with nitric acid, -24.1, -21.8
- CCC(=O)F + C -> CC + CC(=O)F: exchange of groups with methane, 2.9, 2.1
- CCC(=O)F + ClCl -> O=C(F)CCCl + Cl: chlorination of a saturated carbon, -26.4, -26.1
- CCC(=O)F + ClCl -> CC(Cl)C(=O)F + Cl: chlorination of a saturated carbon, -24.3, -23.6
- NC(=O)C=CC(=O)OCc1ccc(Cl)cc1 + O -> NC(=O)CC(O)C(=O)OCc1ccc(Cl)cc1: addition of water to the C=C bond, -11.0, 1.2
- NC(=O)C=CC(=O)OCc1ccc(Cl)cc1 + ClCl -> NC(=O)C=CC(=O)OCc1ccc(Cl)cc1Cl + Cl: chlorination of the aromatic ring, -28.5, -27.6
- NC(=O)C=CC(=O)OCc1ccc(Cl)cc1 + O[N+](=O)[O-] -> NC(=O)C=CC(=O)OCc1ccc(Cl)c([N+](=O)[O-])c1 + O: nitration of the aromatic ring with nitric acid, -23.0, -21.2
- NC(=O)C=CC(=O)OCc1ccc(Cl)cc1 + Cl -> NC(=O)C(Cl)CC(=O)OCc1ccc(Cl)cc1: addition of hydrogen chloride to the C=C bond, -13.1, -1.4
- NC(=O)C=CC(=O)OCc1ccc(Cl)cc1 + O -> NC(=O)C(O)CC(=O)OCc1ccc(Cl)cc1: addition of water to the C=C bond, -13.9, -1.7
- NC(=O)C=CC(=O)OCc1ccc(Cl)cc1 + C -> COC(=O)C=CC(N)=O + Cc1ccc(Cl)cc1: exchange of groups with methane, 3.9, 0.0
- NC(=O)C=CC(=O)OCc1ccc(Cl)cc1 + [H][H] -> NC(=O)CCC(=O)OCc1ccc(Cl)cc1: hydrogenation of the C=C bond, -30.1, -20.5
- NC(=O)C=CC(=O)OCc1ccc(Cl)cc1 + Br -> NC(=O)C(Br)CC(=O)OCc1ccc(Cl)cc1: addition of hydrogen bromide to the C=C bond, -15.2, -3.4
- O=CCNS(=O)(=O)C[N+](=O)[O-] + NO -> O=[N+]([O-])CS(=O)(=O)NCC=NO + O: oxime formation, -11.4, -9.9
- O=CCNS(=O)(=O)C[N+](=O)[O-] + [H][H] -> O=[N+]([O-])CS(=O)(=O)NCCO: hydrogenation of the C=O bond, -20.3, -11.1
- O=CCNS(=O)(=O)C[N+](=O)[O-] + CO -> COC(O)CNS(=O)(=O)C[N+](=O)[O-]: addition of methanol to the carbonyl group, -12.7, 0.0
- O=CCNS(=O)(=O)C[N+](=O)[O-] + C -> C=O + CCNS(=O)(=O)C[N+](=O)[O-]: exchange of groups with methane, 9.0, 7.0
- O=CCNS(=O)(=O)C[N+](=O)[O-] + C -> CC=O + CNS(=O)(=O)C[N+](=O)[O-]: exchange of groups with methane, 2.7, -0.2
- O=CCNS(=O)(=O)C[N+](=O)[O-] + CN -> CN=CCNS(=O)(=O)C[N+](=O)[O-] + O: imine formation with methylamine, -6.3, -5.0
- O=CCNS(=O)(=O)C[N+](=O)[O-] + ClCl -> O=CC(Cl)NS(=O)(=O)C[N+](=O)[O-] + Cl: chlorination of a saturated carbon, -28.0, -27.5
- O=CCNS(=O)(=O)C[N+](=O)[O-] + 3 [H][H] -> NCS(=O)(=O)NCC=O + 2 O: reduction of the nitro group with hydrogen, -112.4, -109.0
- Nc1nnc(CCO)[nH]1 + ClCl -> Nc1nnc(CC(O)Cl)[nH]1 + Cl: chlorination of a saturated carbon, -34.5, -33.8
- Nc1nnc(CCO)[nH]1 + C -> CCc1nnc(N)[nH]1 + CO: exchange of groups with methane, 9.2, 6.3
- Nc1nnc(CCO)[nH]1 + C -> CCO + Cc1nnc(N)[nH]1: exchange of groups with methane, 5.7, 2.7
- Nc1nnc(CCO)[nH]1 -> Nc1nnc(CC=O)[nH]1 + [H][H]: loss of hydrogen from the alcohol, 19.3, 10.2
- Nc1nnc(CCO)[nH]1 + ClCl -> Nc1nnc(C(Cl)CO)[nH]1 + Cl: chlorination of a saturated carbon, -29.4, -28.7
- Nc1nnc(CCO)[nH]1 -> C=Cc1nnc(N)[nH]1 + O: loss of water, 9.8, -1.7
- CCC1COC([N+](=O)[O-])C1 + C -> CC + CC1COC([N+](=O)[O-])C1: exchange of groups with methane, 2.8, 1.9
- CCC1COC([N+](=O)[O-])C1 + 3 [H][H] -> CCC1COC(N)C1 + 2 O: reduction of the nitro group with hydrogen, -106.1, -102.9
- CCC1COC([N+](=O)[O-])C1 + ClCl -> O=[N+]([O-])C1CC(CCCl)CO1 + Cl: chlorination of a saturated carbon, -27.8, -27.1
- CCC1COC([N+](=O)[O-])C1 + ClCl -> CCC1COC(Cl)([N+](=O)[O-])C1 + Cl: chlorination of a saturated carbon, -25.6, -25.0